# Interaction energies of N#C[C@@H](N)CN and acetamide, CC(N)=O, N···H (calculated, gas phase, molecules kept rigid in the shapes that they have in contact, zero with the same shapes far apart, from a machine-learned potential, ±0.1 kcal/mol)

distance (Å): energy (kcal/mol)
1.64: -6.6
1.84: -11.7
2.04: -12.8
2.24: -12.2
2.44: -10.8
2.74: -8.5
3.04: -6.6
3.54: -4.2
4.04: -2.7
5.04: -1.3
6.04: -0.7
8.04: -0.3